Electron affinities of radicals (calculated, isolated molecules, 298.15 K, from a machine-learned potential, ±1.9 kJ/mol)

| radical | anion | electron affinity (kJ/mol) |
| --- | --- | --- |
| NCC([O])C(O)CCl | NCC([O-])C(O)CCl | 280 |
| NCC(O)C([O])CCl | NCC(O)C([O-])CCl | 287 |